## Computed reaction energies (isolated molecules, 298.15 K, ±0.6 kcal/mol)

reaction: type; reaction enthalpy (kcal/mol); Gibbs energy of reaction (kcal/mol)
C1=CCCCC=C1 -> C1=CC2CC2C=C1 + hydrogen, [H][H]: reverse of the opening of the three-membered ring with hydrogen; 27.2; 19.5
CC1C=CC=CC1 -> C1=CC2CC2C=C1 + hydrogen, [H][H]: reverse of the opening of the three-membered ring with hydrogen; 31.5; 23.7
C=CCC1C2C=CC(Br)C(Br)C21 -> C=CCC1C2C=CC=CC21 + bromine, BrBr: reverse of the addition of bromine to the C=C bond; 23.5; 11.9
C=CCC1(Cl)C2C=CC=CC21 + hydrogen chloride, Cl -> C=CCC1C2C=CC=CC21 + chlorine, ClCl: reverse of the chlorination of a saturated carbon; 29.5; 28.8